**Isomers (calculated, isolated molecules, 298.15 K, from a machine-learned potential, ±1.2 kJ/mol)**

C13H24BN5O3

isomer	enthalpy above the lowest of these (kJ/mol)
CC[N@]1[C@H](B(O)O)[C@@H]1C(C)(C)NOCCCc1cnncn1	0.0
CC[N@@]1[C@H](B(O)O)[C@@H]1C(C)(C)NOCCCc1cnncn1	10.5
CC[N@@]1[C@@H](B(O)O)[C@@H]1C(C)(C)NOCCCc1cnncn1	16.3
CC[N@@]1[C@H](B(O)O)[C@H]1C(C)(C)NOCCCc1cnncn1	23.0

C8H10O4

isomer	enthalpy above the lowest of these (kJ/mol)
O=C(/C=C(\O)C(=O)O)CC1CC1	0.0
O=C(/C=C(/O)C(=O)O)CC1CC1	2.0

C15H18O2S

isomer	enthalpy above the lowest of these (kJ/mol)
Cc1cccc(OC(=O)[C@@H]2CCS[C@@H]3CC[C@@H]32)c1	0.0
Cc1cccc(OC(=O)[C@@H]2CCS[C@H]3CC[C@H]32)c1	2.0
Cc1cccc(OC(=O)[C@@H]2CCS[C@@H]3CC[C@H]32)c1	15.5
Cc1cccc(OC(=O)[C@@H]2CCS[C@H]3CC[C@@H]32)c1	17.9